**Bonds broken and formed, computed (gas phase, 298.15 K, bond dissociation enthalpies in kJ/mol, ±1.9 kJ/mol)**

NCCC=CF + hydrogen fluoride (F) → FC=CF + ethylamine (CCN): ΔH 73.5 kJ/mol
  broken: C-C in NCCC=CF 440.4, F-H in hydrogen fluoride (F) 570.3
  formed: C-F in FC=CF 511.5, C-H in ethylamine (CCN) 425.7

NCCC=CON=O + hydrogen ([H][H]) → C=CON=O + ethylamine (CCN): ΔH -31.2 kJ/mol
  broken: C-C in NCCC=CON=O 437.8, H-H in hydrogen ([H][H]) 435.4
  formed: C-H in C=CON=O 478.7, C-H in ethylamine (CCN) 425.7

NCCC=Cc1ccccc1 + chloromethane (CCl) → ethylamine (CCN) + ClCC=Cc1ccccc1: ΔH -0.7 kJ/mol
  broken: C-C in NCCC=Cc1ccccc1 267.3, C-Cl in chloromethane (CCl) 349.7
  formed: C-C in ethylamine (CCN) 345.1, C-Cl in ClCC=Cc1ccccc1 272.6